Acidities, calculated (gas phase, 298.15 K, machine-learned potential, ±0.6 kcal/mol):

**CON1CC(S)CC1=O**

| ion formed | atom | deprotonation enthalpy (kcal/mol) |
| --- | --- | --- |
| CON1CC([S-])CC1=O | S | 340.4 |
| CON1CC(S)[CH-]C1=O | C | 356.8 |

**CON1CC(c2ccccc2)CC1=O**

| ion formed | atom | deprotonation enthalpy (kcal/mol) |
| --- | --- | --- |
| CON1CC(c2ccccc2)[CH-]C1=O | C | 361.4 |

**CS(=O)(=O)C1CC(=O)N(C#N)C1**

| ion formed | atom | deprotonation enthalpy (kcal/mol) |
| --- | --- | --- |
| CS(=O)(=O)C1[CH-]C(=O)N(C#N)C1 | C | 334.5 |
| CS(=O)(=O)[C-]1CC(=O)N(C#N)C1 | C | 345.4 |
| [CH2-]S(=O)(=O)C1CC(=O)N(C#N)C1 | C | 347.3 |

**CS(=O)(=O)C1CC(=O)N(C(=O)O)C1**

| ion formed | atom | deprotonation enthalpy (kcal/mol) |
| --- | --- | --- |
| CS(=O)(=O)C1[CH-]C(=O)N(C(=O)O)C1 | C | 330.0 |
| CS(=O)(=O)C1CC(=O)N(C(=O)[O-])C1 | O | 330.0 |
| CS(=O)(=O)[C-]1CC(=O)N(C(=O)O)C1 | C | 348.1 |
| [CH2-]S(=O)(=O)C1CC(=O)N(C(=O)O)C1 | C | 349.3 |